# Deprotonation enthalpies of C=CCc1nsc2cc(C)c(C(Cc3nnns3)C(C)=O)cc12 (computed, gas phase, 298.15 K, from a machine-learned potential, ±3 kJ/mol)

ion formed: atom; deprotonation enthalpy (kJ/mol)
- C=CCc1nsc2cc(C)c([C-](Cc3nnns3)C(C)=O)cc12: C; 1398
- C=CCc1nsc2cc(C)c(C(Cc3nnns3)C([CH2-])=O)cc12: C; 1448